# Effects of one substituent, computed (gas phase, 298.15 K, ±0.02 eV)

## Bond dissociation enthalpy

substituent	molecule	product	bond dissociation enthalpy (eV)
vinyl	C=CCCCCBr	[CH2]C=C + [CH2]CCBr	3.257
ethynyl	C#CCCCCBr	C#C[CH2] + [CH2]CCBr	3.438
amino	NCCCCBr	[CH2]N + [CH2]CCBr	3.587
mercapto	SCCCCBr	[CH2]S + [CH2]CCBr	3.630
acetamido	CC(=O)NCCCCBr	[CH2]NC(C)=O + [CH2]CCBr	3.681
carboxy	O=C(O)CCCCBr	[CH2]C(=O)O + [CH2]CCBr	3.759
methoxycarbonyl	COC(=O)CCCCBr	[CH2]C(=O)OC + [CH2]CCBr	3.759
hydroxy	OCCCCBr	[CH2]O + [CH2]CCBr	3.774
carbamoyl	NC(=O)CCCCBr	[CH2]C(N)=O + [CH2]CCBr	3.777
nitrosooxy	O=NOCCCCBr	[CH2]ON=O + [CH2]CCBr	3.826
isopropyl	CC(C)CCCCBr	[CH2]C(C)C + [CH2]CCBr	3.863
tert-butyl	CC(C)(C)CCCCBr	[CH2]C(C)(C)C + [CH2]CCBr	3.866
chloro	ClCCCCBr	[CH2]Cl + [CH2]CCBr	3.873
hydroxymethyl	OCCCCCBr	[CH2]CO + [CH2]CCBr	3.886
H	CCCCBr	[CH3] + [CH2]CCBr	3.892
acetoxy	CC(=O)OCCCCBr	[CH2]OC(C)=O + [CH2]CCBr	3.901
benzyl	BrCCCCCc1ccccc1	[CH2]CCBr + [CH2]Cc1ccccc1	3.905
bromo	BrCCCCBr	[CH2]Br + [CH2]CCBr	3.928
methylsulfonyl	CS(=O)(=O)CCCCBr	[CH2]S(C)(=O)=O + [CH2]CCBr	4.068
sulfooxy	O=S(=O)(O)OCCCCBr	[CH2]OS(=O)(=O)O + [CH2]CCBr	4.083

substituent	molecule	product	bond dissociation enthalpy (eV)
trimethylsilyl	CN(C=O)C[Si](C)(C)C	[CH3] + C[Si](C)(C)C[N]C=O	3.701
aminomethyl	CN(C=O)CCN	[CH3] + NCC[N]C=O	3.980
hydroxymethyl	CN(C=O)CCO	[CH3] + O=C[N]CCO	4.008
dimethylamino	CN(C)CN(C)C=O	CN(C)C[N]C=O + [CH3]	4.028
acetyl	CC(=O)CN(C)C=O	CC(=O)C[N]C=O + [CH3]	4.036
hydroxy	CN(C=O)CO	[CH3] + O=C[N]CO	4.042
ethynyl	C#CCN(C)C=O	C#CC[N]C=O + [CH3]	4.054
trifluoromethyl	CN(C=O)CC(F)(F)F	[CH3] + O=C[N]CC(F)(F)F	4.057
propynyl	CC#CCN(C)C=O	CC#CC[N]C=O + [CH3]	4.062
2-thienyl	CN(C=O)Cc1cccs1	[CH3] + O=C[N]Cc1cccs1	4.064
4-fluorophenyl	CN(C=O)Cc1ccc(F)cc1	[CH3] + O=C[N]Cc1ccc(F)cc1	4.064
4-chlorophenyl	CN(C=O)Cc1ccc(Cl)cc1	[CH3] + O=C[N]Cc1ccc(Cl)cc1	4.065
methoxycarbonyl	COC(=O)CN(C)C=O	COC(=O)C[N]C=O + [CH3]	4.069
2-oxopropyl	CC(=O)CCN(C)C=O	CC(=O)CC[N]C=O + [CH3]	4.071
carboxy	CN(C=O)CC(=O)O	[CH3] + O=C[N]CC(=O)O	4.080
chloromethyl	CN(C=O)CCCl	[CH3] + O=C[N]CCCl	4.087
acetoxy	CC(=O)OCN(C)C=O	CC(=O)OC[N]C=O + [CH3]	4.129
acetamido	CC(=O)NCN(C)C=O	CC(=O)NC[N]C=O + [CH3]	4.138
methylsulfonyl	CN(C=O)CS(C)(=O)=O	[CH3] + CS(=O)(=O)C[N]C=O	4.147
chloro	CN(C=O)CCl	[CH3] + O=C[N]CCl	4.186

## Deprotonation enthalpy

substituent	molecule	product	deprotonation enthalpy (eV)
nitro	O=[N+]([O-])c1c[nH]c(C(F)(F)F)n1	O=[N+]([O-])c1c[n-]c(C(F)(F)F)n1	13.637
cyano	N#Cc1c[nH]c(C(F)(F)F)n1	N#Cc1c[n-]c(C(F)(F)F)n1	13.741
carboxy	O=C(O)c1c[nH]c(C(F)(F)F)n1	O=C(O)c1c[n-]c(C(F)(F)F)n1	13.772
trifluoromethyl	FC(F)(F)c1c[nH]c(C(F)(F)F)n1	FC(F)(F)c1c[n-]c(C(F)(F)F)n1	13.955
acetyl	CC(=O)c1c[nH]c(C(F)(F)F)n1	CC(=O)c1c[n-]c(C(F)(F)F)n1	14.051
carbamoyl	NC(=O)c1c[nH]c(C(F)(F)F)n1	NC(=O)c1c[n-]c(C(F)(F)F)n1	14.093
chloro	FC(F)(F)c1nc(Cl)c[nH]1	FC(F)(F)c1nc(Cl)c[n-]1	14.134
ethynyl	C#Cc1c[nH]c(C(F)(F)F)n1	C#Cc1c[n-]c(C(F)(F)F)n1	14.173
acetoxy	CC(=O)Oc1c[nH]c(C(F)(F)F)n1	CC(=O)Oc1c[n-]c(C(F)(F)F)n1	14.199
fluoro	Fc1c[nH]c(C(F)(F)F)n1	Fc1c[n-]c(C(F)(F)F)n1	14.242
phenyl	FC(F)(F)c1nc(-c2ccccc2)c[nH]1	FC(F)(F)c1nc(-c2ccccc2)c[n-]1	14.264
methylthio	CSc1c[nH]c(C(F)(F)F)n1	CSc1c[n-]c(C(F)(F)F)n1	14.268
acetamido	CC(=O)Nc1c[nH]c(C(F)(F)F)n1	CC(=O)Nc1c[n-]c(C(F)(F)F)n1	14.324
vinyl	C=Cc1c[nH]c(C(F)(F)F)n1	C=Cc1c[n-]c(C(F)(F)F)n1	14.369
benzyl	FC(F)(F)c1nc(Cc2ccccc2)c[nH]1	FC(F)(F)c1nc(Cc2ccccc2)c[n-]1	14.404
aminomethyl	NCc1c[nH]c(C(F)(F)F)n1	NCc1c[n-]c(C(F)(F)F)n1	14.413
hydroxy	Oc1c[nH]c(C(F)(F)F)n1	Oc1c[n-]c(C(F)(F)F)n1	14.465
ethyl	CCc1c[nH]c(C(F)(F)F)n1	CCc1c[n-]c(C(F)(F)F)n1	14.553
methyl	Cc1c[nH]c(C(F)(F)F)n1	Cc1c[n-]c(C(F)(F)F)n1	14.581
amino	Nc1c[nH]c(C(F)(F)F)n1	Nc1c[n-]c(C(F)(F)F)n1	14.592